**Bond lengths and angles (calculated, gas phase, atoms numbered as in the SMILES, hydrogens last)**

C(/Cc1ccccc1)=N\COc1ccccc1

bond	length (Å)
C1-C2	1.498
C2-C3	1.511
C3:C4	1.396
C4:C5	1.388
C5:C6	1.392
C6:C7	1.389
C7:C8	1.392
C1=N9	1.268
N9-C10	1.442
C10-O11	1.415
O11-C12	1.369
C12:C13	1.392
C13:C14	1.394
C14:C15	1.387
C15:C16	1.393
C16:C17	1.386
C8:C3	1.392
C17:C12	1.394

angle	value (degrees)
C2-C1-N9	121.1
C1-C2-C3	109.1
C2-C3-C4	119.6
C2-C3-C8	121.5
C4-C3-C8	118.9
C3-C4-C5	120.6
C4-C5-C6	120.1
C5-C6-C7	119.7
C6-C7-C8	120.1
C7-C8-C3	120.6
C1-N9-C10	118.9
N9-C10-O11	117.2
C10-O11-C12	117.6
O11-C12-C13	124.3

C=C[C@H](Cc1ccccc1)OC/C=C/SC

bond	length (Å)
C1=C2	1.332
C2-C3	1.499
C3-C4	1.527
C4-C5	1.503
C5:C6	1.395
C6:C7	1.391
C7:C8	1.390
C8:C9	1.392
C9:C10	1.390
C3-O11	1.425
O11-C12	1.414
C12-C13	1.501
C13=C14	1.334
C14-S15	1.750
S15-C16	1.802
C10:C5	1.396

angle	value (degrees)
C1-C2-C3	123.7
C2-C3-C4	111.0
C2-C3-O11	110.8
C4-C3-O11	106.4
C3-C4-C5	113.1
C4-C5-C6	120.3
C4-C5-C10	121.0
C6-C5-C10	118.6
C5-C6-C7	120.9
C6-C7-C8	120.0
C7-C8-C9	119.6
C8-C9-C10	120.2
C9-C10-C5	120.7
C3-O11-C12	113.7

C=C[C@H](CC(C)=O)S/C=C\C=O

bond	length (Å)
C1=C2	1.333
C2-C3	1.491
C3-C4	1.523
C4-C5	1.522
C5-C6	1.503
C5=O7	1.209
C3-S8	1.831
S8-C9	1.739
C9=C10	1.345
C10-C11	1.461
C11=O12	1.214

angle	value (degrees)
C1-C2-C3	123.3
C2-C3-C4	112.7
C2-C3-S8	110.7
C4-C3-S8	105.9
C3-C4-C5	113.0
C4-C5-C6	116.2
C4-C5-O7	121.2
C6-C5-O7	122.5
C3-S8-C9	100.0
S8-C9-C10	125.9
C9-C10-C11	123.4
C10-C11-O12	123.6

C=C[C@H](O)CC(=O)CC

bond	length (Å)
C1=C2	1.331
C2-C3	1.495
C3-O4	1.417
C3-C5	1.526
C5-C6	1.512
C6=O7	1.216
C6-C8	1.509
C8-C9	1.517

angle	value (degrees)
C1-C2-C3	123.9
C2-C3-O4	107.5
C2-C3-C5	110.7
O4-C3-C5	110.6
C3-C5-C6	113.3
C5-C6-O7	121.7
C5-C6-C8	116.5
O7-C6-C8	121.7
C6-C8-C9	113.5